# Isomers (calculated, gas phase, 298.15 K)

## C14H20N6O2S2 (±0.3 kcal/mol)

isomer	ΔH relative to the lowest isomer listed (kcal/mol)
CN[C@]1(S(C)(=O)=O)NC[C@@H](CNc2ccnc3ccnnc23)CS1	0.8
CN[C@]1(S(C)(=O)=O)NC[C@H](CNc2ccnc3ccnnc23)CS1	0.0

## C10H18N6O2 (±0.3 kcal/mol)

isomer	ΔH relative to the lowest isomer listed (kcal/mol)
NN[C@]1(Nc2cc(O)n[nH]2)CNC[C@@H]2CCO[C@H]21	4.3
NN[C@]1(Nc2cc(O)n[nH]2)CNC[C@@H]2CCO[C@@H]21	2.7
NN[C@]1(Nc2cc(O)n[nH]2)CNC[C@H]2CCO[C@@H]21	2.1
NN[C@]1(Nc2cc(O)n[nH]2)CNC[C@H]2CCO[C@H]21	0.0

## C10H12N6O3S (±0.3 kcal/mol)

isomer	ΔH relative to the lowest isomer listed (kcal/mol)
C#C[C@H]1CN([C@](/C=N\O)(Nc2cn[nH]c2)[N+](=O)[O-])CS1	2.8
C#C[C@H]1CN([C@@](/C=N\O)(Nc2cn[nH]c2)[N+](=O)[O-])CS1	1.3
C#C[C@H]1CN([C@](/C=N/O)(Nc2cn[nH]c2)[N+](=O)[O-])CS1	0.9
C#C[C@H]1CN([C@@](/C=N/O)(Nc2cn[nH]c2)[N+](=O)[O-])CS1	0.0

## C11H9F (±0.2 kcal/mol)

isomer	ΔH relative to the lowest isomer listed (kcal/mol)
C#CC/C=C\c1cccc(F)c1	2.1
C#CC/C=C/c1cccc(F)c1	0.0

## C7H13BO6 (±0.6 kcal/mol)

isomer	ΔH relative to the lowest isomer listed (kcal/mol)
COC(=O)CC(=O)O[C@H](C)CB(O)O	2.4
CC(=O)OCC(=O)O[C@H](C)CB(O)O	0.0

## C19H32N4 (±0.3 kcal/mol)

isomer	ΔH relative to the lowest isomer listed (kcal/mol)
C[C@H]1CCN[C@]2(N(C)C)CCN[C@@H](CCc3ccccn3)[C@H]2C1	6.3
C[C@H]1CCN[C@]2(N(C)C)CCN[C@H](CCc3ccccn3)[C@H]2C1	1.9
C[C@H]1CCN[C@]2(N(C)C)CCN[C@@H](CCc3ccccn3)[C@@H]2C1	1.3
C[C@H]1CCN[C@@]2(N(C)C)CCN[C@H](CCc3ccccn3)[C@H]2C1	0.0

## C13H19NO2 (±0.3 kcal/mol)

isomer	ΔH relative to the lowest isomer listed (kcal/mol)
COCC/C(=N/Cc1ccc(C)cc1)OC	3.7
COCC/C(=N\Cc1ccc(C)cc1)OC	0.0

## C7H12OS (±0.19 kcal/mol)

isomer	ΔH relative to the lowest isomer listed (kcal/mol)
C=C[C@H](C(=C)C)[S@](C)=O	0.6
C=C[C@H](C(=C)C)[S@@](C)=O	0.0